Calculated positions (Å), a relaxed molecule. Atoms in the order of the SMILES, hydrogens last

# C[S@@](=O)[C@@H]1CC[C@@H](S)C1=O

Double bonds: S2=O3, C9=O10

C7 [C@@H]: H19, S8, C9 clockwise seen from C6

C1: at (-2.590, -1.337, -0.145)
S2: at (-1.749, -0.073, 0.806)
O3: at (-1.887, -0.432, 2.236)
C4: at (-0.046, -0.572, 0.313)
C5: at (0.950, 0.113, 1.244)
C6: at (1.215, 1.470, 0.575)
C7: at (1.211, 1.163, -0.922)
S8: at (2.846, 0.511, -1.395)
C9: at (0.226, 0.014, -1.065)
O10: at (-0.275, -0.351, -2.101)
H11: at (-2.306, -1.242, -1.191)
H12: at (-2.303, -2.307, 0.260)
H13: at (-3.657, -1.173, -0.013)
H14: at (-0.018, -1.661, 0.320)
H15: at (1.864, -0.477, 1.283)
H16: at (0.557, 0.205, 2.254)
H17: at (2.141, 1.932, 0.908)
H18: at (0.400, 2.162, 0.792)
H19: at (0.948, 2.000, -1.562)
H20: at (2.471, 0.054, -2.595)